## Geometry and vibrations, computed (gas phase, Å, at the energy minimum)

### C/C(=C\C#N)C1CC1, C7H9N

17
C/C(=C\C#N)C1CC1
C -0.827 -1.593 -0.635
C -0.390 -0.417 0.181
C -1.238 0.307 0.930
C -2.638 0.032 0.989
N -3.776 -0.179 1.044
C 1.051 -0.084 0.092
C 1.509 0.878 -0.981
C 1.602 1.256 0.470
H -1.892 -1.787 -0.541
H -0.280 -2.483 -0.322
H -0.587 -1.423 -1.685
H -0.890 1.134 1.531
H 1.706 -0.932 0.248
H 2.417 0.646 -1.514
H 0.736 1.355 -1.565
H 0.919 2.011 0.828
H 2.579 1.279 0.927

Vibrational wavenumbers, cm⁻¹: 57, 114, 142, 152, 237, 256, 377, 466, 508, 524, 579, 773, 801, 830, 853, 906, 930, 994, 1042, 1053, 1065, 1088, 1119, 1133, 1204, 1209, 1246, 1333, 1417, 1437, 1474, 1490, 1491, 1517, 1687, 2271, 3038, 3101, 3145, 3148, 3154, 3158, 3207, 3237, 3250
Zero-point energy: 88.9 kcal/mol
Entropy at 298.15 K (vibrations below 60 cm^-1 counted as 60): 377.8 J/(mol K)
Rotational constants (GHz): 4.601, 1.179, 1.012

### C/C(=C/C#N)[C@@H]1CO1, C6H7NO

15
C/C(=C/C#N)[C@@H]1CO1
C -0.686 -1.863 0.113
C -0.457 -0.387 0.138
C -1.435 0.496 -0.110
C -1.218 1.908 -0.076
N -1.051 3.055 -0.056
C 0.923 0.052 0.481
C 1.700 0.924 -0.395
O 1.956 -0.486 -0.346
H 0.000 -2.327 -0.595
H -1.709 -2.105 -0.163
H -0.474 -2.292 1.093
H -2.439 0.167 -0.339
H 1.162 0.040 1.541
H 2.476 1.546 0.029
H 1.252 1.274 -1.315

Vibrational wavenumbers, cm⁻¹: 67, 118, 146, 193, 231, 252, 356, 450, 486, 580, 614, 763, 842, 875, 919, 986, 1021, 1060, 1079, 1099, 1164, 1168, 1212, 1284, 1347, 1416, 1454, 1483, 1495, 1534, 1690, 2273, 3040, 3109, 3120, 3128, 3142, 3196, 3226
Zero-point energy: 73.8 kcal/mol
Entropy at 298.15 K (vibrations below 60 cm^-1 counted as 60): 372.8 J/(mol K)
Rotational constants (GHz): 2.971, 1.802, 1.182